Vibrations (calculated, isolated molecules, harmonic)

CC[C@@H](O)[Si](C)(C)C, C6H16OSi:

Vibrational wavenumbers, cm⁻¹: 40, 84, 115, 135, 143, 156, 164, 189, 197, 208, 240, 262, 281, 311, 365, 460, 616, 678, 685, 702, 710, 760, 768, 790, 863, 864, 874, 921, 979, 1057, 1100, 1126, 1187, 1282, 1286, 1287, 1293, 1316, 1380, 1386, 1413, 1457, 1461, 1462, 1468, 1471, 1478, 1482, 1504, 1517, 2951, 3027, 3028, 3030, 3030, 3030, 3071, 3102, 3108, 3110, 3111, 3112, 3113, 3119, 3123, 3828
Zero-point energy: 5.695 eV
Entropy at 298.15 K (vibrations below 60 cm^-1 counted as 60): 461.9 J/(mol K)
Rotational constants (GHz): 2.241, 1.054, 0.948

CS(=O)(=O)[C@@H]1C(=O)NC(=O)[C@@H]1CC(=O)O, C7H9NO6S:

Vibrational wavenumbers, cm⁻¹: 44, 59, 67, 84, 116, 154, 166, 178, 199, 243, 254, 284, 332, 352, 404, 444, 490, 510, 523, 575, 612, 628, 633, 656, 666, 685, 727, 787, 804, 875, 911, 926, 962, 984, 990, 1051, 1156, 1168, 1180, 1192, 1203, 1224, 1258, 1283, 1333, 1354, 1358, 1373, 1378, 1382, 1446, 1454, 1462, 1481, 1801, 1809, 1849, 3053, 3066, 3072, 3126, 3138, 3169, 3194, 3624, 3775
Zero-point energy: 4.757 eV
Entropy at 298.15 K (vibrations below 60 cm^-1 counted as 60): 501.7 J/(mol K)
Rotational constants (GHz): 0.733, 0.531, 0.382